# Isomers, computed (gas phase, 298.15 K)

## C9H18 (±0.8 kJ/mol)

isomer: ΔH relative to the lowest isomer listed (kJ/mol)
- CC[C@H]1CCCC[C@H]1C: 4
- CC[C@H]1CCCC[C@@H]1C: 0

## C15H18N4S (±4 kJ/mol)

- CN(C)c1ccnnc1/C=N/[C@H]1CCCc2cscc21: 88
- CN([C@H]1CCSC1)[C@H]1Cc2nnc3ccncc3c2C1: 36
- C[C@H](c1ccncn1)c1cc(/N=C/[C@H]2CCNC2)cs1: 0

## C11H20F2N2 (±1 kJ/mol)

- CC[C@]1(NC(F)F)CC[C@@H]2CCNC[C@@H]21: 1
- CC[C@]1(NC(F)F)CC[C@H]2CCNC[C@@H]21: 1
- CC[C@]1(NC(F)F)CC[C@H]2CCNC[C@H]21: 1
- CC[C@]1(NC(F)F)CC[C@@H]2CCNC[C@H]21: 0

## C4H7ClN2O (±0.8 kJ/mol)

- NC[C@H]1NC(=O)[C@H]1Cl: 1
- NC[C@H]1NC(=O)[C@@H]1Cl: 0

## C11H13NO (±1 kJ/mol)

- C=C(C)/C=C\[C@H](O)c1ccncc1: 17
- C=C(C)/C=C/[C@H](O)c1ccncc1: 0

## C10H12ClNO (±1 kJ/mol)

- COc1ccc([C@H]2N[C@@H]2CCl)cc1: 5
- COc1ccc([C@H]2N[C@H]2CCl)cc1: 0

## C10H14Br3N3O2 (±1.2 kJ/mol)

- CO[C@H]1[C@H](Br)C[C@](Br)([C@@](C)(O)c2ncn[nH]2)[C@@H]1Br: 14
- CO[C@H]1[C@H](Br)[C@@](Br)([C@](C)(O)c2ncn[nH]2)C[C@H]1Br: 8
- CO[C@H]1[C@H](Br)C[C@@](Br)([C@@](C)(O)c2ncn[nH]2)[C@@H]1Br: 2
- CO[C@H]1[C@H](Br)C[C@@](Br)([C@](C)(O)c2ncn[nH]2)[C@@H]1Br: 0

## C8H15NO (±0.8 kJ/mol)

- CN(C)C/C(O)=C\C1CC1: 10
- CN(C)C/C(O)=C/C1CC1: 0